Calculated electron affinities of radicals (isolated molecules, 298.15 K, ±0.02 eV):

radical: anion | electron affinity (eV)
CSc1nsc([NH])n1: CSc1nsc([NH-])n1 | 2.799
CSc1nsnc1[N]O: CSc1nsnc1[N-]O | 2.135
CSc1nsnc1N[O]: CSc1nsnc1N[O-] | 1.564
C[Si](C)(C)C1C[N]C1: C[Si](C)(C)C1C[N-]C1 | 0.740
Cc1c([O])ccnc1N: Cc1c([O-])ccnc1N | 2.778
Cc1c(O)ccnc1[NH]: Cc1c(O)ccnc1[NH-] | 2.070
Cc1cc(B([O])O)co1: Cc1cc(B([O-])O)co1 | 3.218